## Reaction enthalpies from bond strengths (calculated, gas phase, 298.15 K, bond dissociation enthalpies in kJ/mol, ±2 kJ/mol)

O=C(O)CC=C=CCO + BrBr → OCC=C=CBr + O=C(O)CBr; broken C-C in O=C(O)CC=C=CCO 318.0, Br-Br in BrBr 192.5; formed C-Br in OCC=C=CBr 240.6, C-Br in O=C(O)CBr 259.6; ΔH 510.5 - 500.2 = 10.3 kJ/mol

CC=NCC(F)(F)F + Cl → FC(F)(F)CCl + CC=N; broken C-N in CC=NCC(F)(F)F 319.1, Cl-H in Cl 431.1; formed C-Cl in FC(F)(F)CCl 345.5, N-H in CC=N 372.9; ΔH 750.2 - 718.4 = 31.8 kJ/mol